Relaxed molecules: calculated positions (bohr); atoms in the order of the SMILES, hydrogens last

{"atoms": ["C", "C", "C", "C", "C", "F", "S", "H", "H", "H", "H", "H"],
 "positions": [[2.134, -0.442, -4.364], [1.291, -0.001, -1.776], [0.593, 0.361, 0.362], [-0.313, 0.794, 2.936], [-2.939, -0.226, 3.302], [-2.986, -2.716, 2.887], [-5.432, 1.283, 4.11], [2.986, 1.258, -5.148], [3.523, -1.955, -4.427], [0.544, -0.973, -5.554], [-0.322, 2.795, 3.388], [0.921, -0.171, 4.283]]}

Bonds of each atom but hydrogen, with their lengths:
C1: C2 2.757, H8 2.057, H9 2.055, H10 2.056
C2: C1 2.757, C3 2.278
C3: C2 2.278, C4 2.763
C4: C3 2.763, C5 2.841, H11 2.051, H12 2.066
C5: C4 2.841, F6 2.525, S7 3.024
F6: C5 2.525
S7: C5 3.024

Double bond: C5=S7
Triple bond: C2#C3

SMILES: CC#CCC(F)=S

---

{"atoms": ["N", "C", "C", "C", "C", "C", "C", "C", "C", "C", "O", "O", "C", "C", "H", "H", "H", "H", "H", "H", "H", "H", "H"],
 "positions": [[8.424, -3.4, -5.201], [6.572, -2.505, -4.452], [4.282, -1.394, -3.523], [3.377, 0.844, -4.591], [1.163, 1.903, -3.683], [-0.169, 0.784, -1.69], [-2.496, 2.02, -0.798], [-3.297, 2.266, 1.59], [-1.943, 1.373, 3.921], [-3.213, -0.951, 4.97], [-2.535, -3.094, 4.63], [-5.295, -0.36, 6.311], [0.732, -1.481, -0.669], [2.946, -2.559, -1.572], [4.407, 1.727, -6.115], [0.458, 3.633, -4.512], [-3.636, 2.893, -2.259], [-5.067, 3.241, 1.911], [-2.013, 2.853, 5.351], [0.012, 0.903, 3.519], [-6.035, -1.943, 6.838], [-0.31, -2.437, 0.805], [3.634, -4.313, -0.783]]}

Bonds of each atom but hydrogen, with their lengths:
N1: C2 2.189
C2: N1 2.189, C3 2.710
C3: C2 2.710, C4 2.640, C14 2.636
C4: C3 2.640, C5 2.617, H15 2.040
C5: C4 2.617, C6 2.645, H16 2.044
C6: C5 2.645, C7 2.782, C13 2.643
C7: C6 2.782, C8 2.531, H17 2.048
C8: C7 2.531, C9 2.840, H18 2.046
C9: C8 2.840, C10 2.849, H19 2.059, H20 2.050
C10: C9 2.849, O11 2.273, O12 2.546
O11: C10 2.273
O12: C10 2.546, H21 1.825
C13: C6 2.643, C14 2.623, H22 2.043
C14: C3 2.636, C13 2.623, H23 2.043

Double bonds: C7=C8, C10=O11
Triple bond: N1#C2
Aromatic bonds: C3:C4, C3:C14, C4:C5, C5:C6, C6:C13, C13:C14

SMILES: N#Cc1ccc(/C=C\CC(=O)O)cc1